Reaction enthalpies from bond strengths, calculated (gas phase, 298.15 K, bond dissociation enthalpies in kcal/mol, from a machine-learned potential, ±0.4 kcal/mol):

S=CCCl + ClCl (chlorine) → S=CC(Cl)Cl + Cl (hydrogen chloride); broken C-H in S=CCCl 77.2, Cl-Cl in ClCl (chlorine) 57.8; formed C-Cl in S=CC(Cl)Cl 57.9, H-Cl in Cl (hydrogen chloride) 103.0; ΔH 135.0 - 160.9 = -25.9 kcal/mol